Computed heats of reaction (isolated molecules, 298.15 K, ±2 kJ/mol)

| reaction | type | ΔH (kJ/mol) |
| --- | --- | --- |
| CC + COC(=O)CN=[N+]=[N-] ⇌ COC(=O)C(C)N=[N+]=[N-] + C | reverse of the exchange of groups with methane | -23.5 |
| COC(=O)C(C)N + N#N ⇌ COC(=O)C(C)N=[N+]=[N-] + [H][H] | reverse of the reduction of the azide with hydrogen | 328.8 |
| COC(=O)C(C)n1ccnn1 ⇌ COC(=O)C(C)N=[N+]=[N-] + C#C | reverse of the addition of acetylene to the azide | 272.6 |
| CCN=[N+]=[N-] + COC(C)=O ⇌ COC(=O)C(C)N=[N+]=[N-] + C | reverse of the exchange of groups with methane | -8.1 |
| CC(C)C#N + CCS ⇌ CC(C)(C#N)CS + C | reverse of the exchange of groups with methane | -19.4 |
| CC(C)(CS)C(N)=O ⇌ CC(C)(C#N)CS + O | reverse of the addition of water to the C≡N bond | 73.8 |
| CC + CC(C#N)CS ⇌ CC(C)(C#N)CS + C | reverse of the exchange of groups with methane | -21.2 |
| CC(C)(C#N)C(S)Cl + Cl ⇌ CC(C)(C#N)CS + ClCl | reverse of the chlorination of a saturated carbon | 108.4 |